Geometry, calculated (gas phase, Å, at the energy minimum):

18
C5H10Cl2O
C -0.443 -0.979 -2.385
H 1.167 1.620 1.870
C 1.053 -0.296 0.881
H 0.686 -2.044 -0.320
H -0.782 -1.200 0.176
C 0.252 -1.051 -0.159
H -1.478 -1.175 -2.087
C -0.844 1.364 1.234
C 0.640 1.165 1.031
H 2.108 -0.320 0.604
Cl -1.428 0.510 2.683
O 0.262 -0.313 -1.363
H -1.426 0.989 0.400
H 0.033 -1.931 -2.637
H 0.905 1.716 0.130
H -0.439 -0.334 -3.258
H 0.953 -0.816 1.834
Cl -1.219 3.095 1.367

Structure: COCCCC(Cl)Cl